**Electron affinities of radicals, computed (isolated molecules, 298.15 K, ±2 kJ/mol)**

radical                  anion                     electron affinity (kJ/mol)
[C]#Cc1cccc(C(C)=O)c1    [C-]#Cc1cccc(C(C)=O)c1    331.8
C#Cc1cccc(C([CH2])=O)c1  C#Cc1cccc(C([CH2-])=O)c1  213.9